Isomers, calculated (gas phase, 298.15 K)

C7H7NO2 (±0.2 kcal/mol):

| isomer | ΔH relative to the lowest isomer listed (kcal/mol) |
| --- | --- |
| N#CC/C=C/C(=O)CC=O | 0.0 |
| N#CC/C=C\C(=O)CC=O | 1.8 |

C18H34NOPS (±0.3 kcal/mol):

| isomer | ΔH relative to the lowest isomer listed (kcal/mol) |
| --- | --- |
| CS[C@@]1(/C=C/[C@@]2(C)CCC[C@H]([P@](C)CC(C)C)OCC2)CN1 | 0.0 |
| CS[C@@]1(/C=C/[C@@]2(C)CCC[C@@H]([P@@](C)CC(C)C)OCC2)CN1 | 2.8 |
| CS[C@@]1(/C=C\[C@@]2(C)CCC[C@H]([P@](C)CC(C)C)OCC2)CN1 | 5.1 |
| CS[C@@]1(/C=C\[C@@]2(C)CCC[C@H]([P@@](C)CC(C)C)OCC2)CN1 | 8.0 |

C6H10O2 (±0.18 kcal/mol):

| isomer | ΔH relative to the lowest isomer listed (kcal/mol) |
| --- | --- |
| OC[C@@H]1O[C@H]1C1CC1 | 0.0 |
| OC[C@@H]1O[C@@H]1C1CC1 | 2.5 |

C13H12O3 (±0.7 kcal/mol):

| isomer | ΔH relative to the lowest isomer listed (kcal/mol) |
| --- | --- |
| O=C(O)C[C@@H](c1ccccc1)c1ccco1 | 0.0 |
| CC(=O)Oc1cccc(Cc2ccco2)c1 | 8.2 |
| CC(=O)O[C@@H](c1ccccc1)c1ccco1 | 8.6 |
| C=C/C=C(/C(=O)OC(C)=O)c1ccccc1 | 9.7 |
| C=C/C=C(/C(=O)CC(=O)O)c1ccccc1 | 10.1 |
| C=C/C=C(\Cc1ccccc1)C(=O)C(=O)O | 16.7 |
| C=C/C=C(\OC(C)=O)C(=O)c1ccccc1 | 17.8 |
| C=C/C=C(/C=O)C(=O)c1ccc(OC)cc1 | 40.4 |

C15H18N2O3S (±0.3 kcal/mol):

| isomer | ΔH relative to the lowest isomer listed (kcal/mol) |
| --- | --- |
| O=C(N[C@@H]1CS[C@@H]2CCC[C@H]2C1)c1cccc([N+](=O)[O-])c1 | 0.0 |
| O=C(N[C@@H]1CS[C@H]2CCC[C@@H]2C1)c1cccc([N+](=O)[O-])c1 | 1.6 |
| O=C(N[C@@H]1CS[C@H]2CCC[C@H]2C1)c1cccc([N+](=O)[O-])c1 | 3.9 |
| O=C(N[C@@H]1CS[C@@H]2CCC[C@@H]2C1)c1cccc([N+](=O)[O-])c1 | 4.8 |

C7H7O5P (±0.6 kcal/mol):

| isomer | ΔH relative to the lowest isomer listed (kcal/mol) |
| --- | --- |
| O=Cc1ccc(OP(=O)(O)O)cc1 | 0.0 |
| O=Cc1cccc(OP(=O)(O)O)c1 | 0.4 |

C9H12N6O3 (±0.3 kcal/mol):

| isomer | ΔH relative to the lowest isomer listed (kcal/mol) |
| --- | --- |
| N#Cc1nonc1/N=C/N1COC[C@@H]1[C@@H](N)CO | 0.0 |
| N#Cc1nonc1/N=C/N1COC[C@@H]1[C@H](N)CO | 2.6 |
| N#Cc1nonc1/N=C\N1COC[C@@H]1[C@H](N)CO | 7.6 |
| N#Cc1nonc1/N=C\N1COC[C@@H]1[C@@H](N)CO | 8.7 |

C10H20FN (±0.2 kcal/mol):

| isomer | ΔH relative to the lowest isomer listed (kcal/mol) |
| --- | --- |
| CN(C)[C@@H]1CCCCC[C@H](F)C1 | 0.0 |
| CN(C)[C@@H]1CCCCC[C@@H](F)C1 | 0.2 |